# Computed effects of one substituent (gas phase, 298.15 K, ±0.5 kcal/mol)

## Bond dissociation enthalpy

substituent: molecule; product; bond dissociation enthalpy (kcal/mol)
amino: CCCCC(C)N; CC[CH]CC(C)N + [H]; 98.2
benzyl: CCCCC(C)Cc1ccccc1; CC[CH]CC(C)Cc1ccccc1 + [H]; 98.3
ethyl: CCCCC(C)CC; CC[CH]CC(C)CC + [H]; 98.5
dimethylphosphoryl: CCCCC(C)P(C)(C)=O; CC[CH]CC(C)P(C)(C)=O + [H]; 98.6
vinyl: C=CC(C)CCCC; C=CC(C)C[CH]CC + [H]; 98.8
methoxy: CCCCC(C)OC; CC[CH]CC(C)OC + [H]; 99.0
acetyl: CCCCC(C)C(C)=O; CC[CH]CC(C)C(C)=O + [H]; 99.1
phenyl: CCCCC(C)c1ccccc1; CC[CH]CC(C)c1ccccc1 + [H]; 99.1
nitro: CCCCC(C)[N+](=O)[O-]; CC[CH]CC(C)[N+](=O)[O-] + [H]; 99.3
acetoxy: CCCCC(C)OC(C)=O; CC[CH]CC(C)OC(C)=O + [H]; 99.4
cyano: CCCCC(C)C#N; CC[CH]CC(C)C#N + [H]; 99.5
fluoro: CCCCC(C)F; CC[CH]CC(C)F + [H]; 99.6

carboxy: NCc1cccc(C(=O)NCC(=O)O)c1; NCc1[c]c(C(=O)NCC(=O)O)ccc1 + [H]; 110.5
methoxy: COCNC(=O)c1cccc(CN)c1; COCNC(=O)c1[c]c(CN)ccc1 + [H]; 110.9
aminomethyl: NCCNC(=O)c1cccc(CN)c1; NCCNC(=O)c1[c]c(CN)ccc1 + [H]; 111.0
hydroxymethyl: NCc1cccc(C(=O)NCCO)c1; NCc1[c]c(C(=O)NCCO)ccc1 + [H]; 111.0
acetyl: CC(=O)CNC(=O)c1cccc(CN)c1; CC(=O)CNC(=O)c1[c]c(CN)ccc1 + [H]; 111.1
H: CNC(=O)c1cccc(CN)c1; CNC(=O)c1[c]c(CN)ccc1 + [H]; 111.1
bromo: NCc1cccc(C(=O)NCBr)c1; NCc1[c]c(C(=O)NCBr)ccc1 + [H]; 111.3
carbamoyl: NCc1cccc(C(=O)NCC(N)=O)c1; NCc1[c]c(C(=O)NCC(N)=O)ccc1 + [H]; 111.3
phenyl: NCc1cccc(C(=O)NCc2ccccc2)c1; NCc1[c]c(C(=O)NCc2ccccc2)ccc1 + [H]; 111.3
acetamido: CC(=O)NCNC(=O)c1cccc(CN)c1; CC(=O)NCNC(=O)c1[c]c(CN)ccc1 + [H]; 111.4
nitro: NCc1cccc(C(=O)NC[N+](=O)[O-])c1; NCc1[c]c(C(=O)NC[N+](=O)[O-])ccc1 + [H]; 111.6
methoxycarbonyl: COC(=O)CNC(=O)c1cccc(CN)c1; COC(=O)CNC(=O)c1[c]c(CN)ccc1 + [H]; 111.9

## Proton affinity

substituent: molecule; product; proton affinity (kcal/mol)
trifluoromethyl: CC(=O)c1cccnc1C(F)(F)F; CC(=O)c1ccc[nH+]c1C(F)(F)F; 211.0
bromo: CC(=O)c1cccnc1Br; CC(=O)c1ccc[nH+]c1Br; 214.2
methylsulfonyl: CC(=O)c1cccnc1S(C)(=O)=O; CC(=O)c1ccc[nH+]c1S(C)(=O)=O; 216.5
acetoxy: CC(=O)Oc1ncccc1C(C)=O; CC(=O)Oc1[nH+]cccc1C(C)=O; 220.3
carbamoyl: CC(=O)c1cccnc1C(N)=O; CC(=O)c1ccc[nH+]c1C(N)=O; 220.8
mercapto: CC(=O)c1cccnc1S; CC(=O)c1ccc[nH+]c1S; 221.7
amino: CC(=O)c1cccnc1N; CC(=O)c1ccc[nH+]c1N; 224.8
cyclopropyl: CC(=O)c1cccnc1C1CC1; CC(=O)c1ccc[nH+]c1C1CC1; 225.0
ethyl: CCc1ncccc1C(C)=O; CCc1[nH+]cccc1C(C)=O; 226.0
dimethylamino: CC(=O)c1cccnc1N(C)C; CC(=O)c1ccc[nH+]c1N(C)C; 226.6
isopropyl: CC(=O)c1cccnc1C(C)C; CC(=O)c1ccc[nH+]c1C(C)C; 226.7
aminomethyl: CC(=O)c1cccnc1CN; CC(=O)c1ccc[nH+]c1CN; 233.8